Geometry (computed, gas phase, Å, at the energy minimum)

27
C11H12O4
H -3.5808 1.2862 1.0029
H 1.8371 1.7225 -1.3148
H -3.4670 2.4936 2.3138
C 2.5149 -2.5895 1.1210
C 1.4981 -2.0009 0.2175
C 0.1625 2.2907 -0.1092
C -1.3365 2.1439 -0.0638
H -3.7110 3.0106 0.6214
H 0.5739 2.0362 0.8662
O 2.3221 -3.9064 1.3465
H 3.0313 -4.1747 1.9433
C -3.2409 2.2815 1.2758
C 0.4583 -2.7605 -0.3163
C 1.6071 -0.6462 -0.0882
H 0.3683 3.3499 -0.2794
C 0.7877 1.4446 -1.2167
H 0.3816 -3.8102 -0.0777
O -1.8148 2.3631 1.1691
H -1.2780 -2.7290 -1.5718
H 2.4297 -0.0866 0.3382
H 0.2924 1.6732 -2.1592
H -1.0869 -0.3222 -2.0949
O -2.0366 1.8879 -1.0114
C -0.4670 -2.1505 -1.1529
O 3.4281 -1.9810 1.6209
C 0.6832 -0.0291 -0.9264
C -0.3569 -0.7969 -1.4539

Structure: COC(=O)CCc1cccc(C(=O)O)c1

19
C7H10ClN
C -1.0401 -0.3168 0.3248
H -1.2374 0.9646 2.0606
C 0.8110 -0.6138 -1.4885
Cl 1.3665 1.9944 2.7508
H 1.5265 0.7048 0.8051
C -0.2907 -1.5849 -1.8112
H -1.4223 0.4334 -0.3724
H 1.8296 -0.9576 -1.5854
C 0.3484 2.3473 0.3265
H -0.0118 -2.5798 -2.1209
C -0.4712 0.3690 1.5649
N 0.0277 3.1601 -0.4308
H -1.1776 -1.1909 -2.2852
C 0.7145 1.2737 1.2498
H -0.1215 -0.3765 2.2798
H 0.4337 -1.9416 0.2336
H -1.8961 -0.9171 0.6384
C -0.0399 -1.1900 -0.3866
H 0.6508 0.4218 -1.7533

Structure: N#C[C@@H](Cl)CCC1CC1

15
C5H7FO2
C 0.1689 0.0936 0.1625
H -0.1556 1.1915 -1.6487
O 0.0366 0.1340 1.5167
H 2.0554 -2.4772 0.1660
O -2.0048 1.8327 0.8850
F 0.3127 -3.3193 -0.3373
H 0.6260 2.1133 -0.3796
H 0.7891 -0.9560 -1.5261
C 0.9927 -2.2504 0.2491
C -0.1510 1.3628 -0.5732
H 0.7101 -2.2048 1.2973
C 0.6410 -0.9920 -0.4561
H -0.7106 0.7176 1.7141
C -1.4454 2.0192 -0.1727
H -1.8652 2.7351 -0.8971

Structure: O=CC/C(O)=C/CF